## Calculated reaction energies (gas phase, 298.15 K, machine-learned potential, ±3 kJ/mol)

reaction: type; reaction enthalpy (kJ/mol)
- O=S(=O)(O)OCCl + O ⇌ O=S(=O)(O)O + OCCl: hydrolysis of the sulfonate or sulfate; 3
- CN(C)CC(C)(C)C1C([N+](=O)[O-])CCN1C=NO + [H][H] ⇌ CN(C)CC(C)(C)C1C([N+](=O)[O-])CCN1CNO: hydrogenation of the C=N bond; -39
- FC(F)(F)n1cncn1 + O[N+](=O)[O-] ⇌ O=[N+]([O-])c1ncn(C(F)(F)F)n1 + O: nitration of the aromatic ring with nitric acid; -80
- CS(=O)(=O)COCS(C)(=O)=O + ClCl ⇌ CS(=O)(=O)COCS(=O)(=O)CCl + Cl: chlorination of a saturated carbon; -86